Reaction energies, calculated (isolated molecules, 298.15 K, ±0.7 kcal/mol):

reaction,reaction enthalpy (kcal/mol)
CC#CC(=S)Cc1ccc(OC)cc1 + ClCl -> CC#CC(=S)C(Cl)c1ccc(OC)cc1 + Cl,-27.4
CC#CC(=S)Cc1ccc(OC)cc1 + ClCl -> CC#CC(=S)Cc1ccc(OC)cc1Cl + Cl,-29.6
CC#CC(=S)Cc1ccc(OC)cc1 + C -> C#CC(=S)Cc1ccc(OC)cc1 + CC,8.6
CC#CC(=S)Cc1ccc(OC)cc1 + ClCl -> CC#CC(=S)Cc1ccc(OC)c(Cl)c1 + Cl,-28.0
CC#CCC(=S)C1CCC1 + [H][H] -> CC=CCC(=S)C1CCC1,-39.0
CC#CCC(=S)C1CCC1 + [H][H] -> CC#CCC(=S)CCCC,-33.1
CC#CCC(=S)C1CCC1 + C -> C#CCC(=S)C1CCC1 + CC,7.7
CC#CCC(=S)C1CCC1 + C -> CC#CCC + S=CC1CCC1,7.5
CC#CCC(=S)OC + [H][H] -> CC=CCC(=S)OC,-40.5
CC#CCC(=S)OC + C -> CC#CC + COC(C)=S,-0.6
CC#CCC(=S)OC + ClCl -> CC#CCC(=S)OCCl + Cl,-27.3
CC#CCC(=S)OC + ClCl -> CC#CC(Cl)C(=S)OC + Cl,-24.5
CC#CCC(=S)OC(C)=O + O -> CC#CCC(O)=S + CC(=O)O,-9.8
CC#CCC(=S)OC(C)=O + ClCl -> CC(=O)OC(=S)CC#CCCl + Cl,-24.8
CC#CCC(=S)OC(C)=O + [H][H] -> CC=CCC(=S)OC(C)=O,-40.1
CC#CCC(=S)OC(C)=O + C -> C#CCC(=S)OC(C)=O + CC,7.4
CC#CCC(O)=S + ClCl -> OC(=S)CC#CCCl + Cl,-23.8
CC#CCC(O)=S + C -> CC#CCC + OC=S,6.1
CC#CCC(O)=S + [H][H] -> CC=CCC(O)=S,-40.8
CC#CCC(O)=S + ClCl -> CC#CC(Cl)C(O)=S + Cl,-23.9
CC(=O)C(=S)Cc1ccc([N+](=O)[O-])cc1 + ClCl -> O=C(CCl)C(=S)Cc1ccc([N+](=O)[O-])cc1 + Cl,-24.1
CC(=O)C(=S)Cc1ccc([N+](=O)[O-])cc1 + [H][H] -> CC(O)C(=S)Cc1ccc([N+](=O)[O-])cc1,-16.5
CC(=O)C(=S)Cc1ccc([N+](=O)[O-])cc1 + O[N+](=O)[O-] -> CC(=O)C(=S)Cc1ccc([N+](=O)[O-])c([N+](=O)[O-])c1 + O,-19.1
CC(=O)C(=S)Cc1ccc([N+](=O)[O-])cc1 + NO -> CC(=NO)C(=S)Cc1ccc([N+](=O)[O-])cc1 + O,-14.1
CC(=O)CC(=S)CC(=O)O + CO -> COC(=O)CC(=S)CC(C)=O + O,-4.9
CC(=O)CC(=S)CC(=O)O + CN -> CNC(=O)CC(=S)CC(C)=O + O,-8.3
CC(=O)CC(=S)CC(=O)O + O -> CC(O)(O)CC(=S)CC(=O)O,-6.7
CC(=O)CC(=S)CC(=O)O + C -> CCC(C)=O + O=C(O)CC=S,7.7
CC(=O)CC(=S)CO + NO -> CC(CC(=S)CO)=NO + O,-10.4
CC(=O)CC(=S)CO + CO -> COC(C)(O)CC(=S)CO,-9.8
CC(=O)CC(=S)CO -> CC(=O)CC(=S)C=O + [H][H],19.9
CC(=O)CC(=S)CO + [H][H] -> CC(O)CC(=S)CO,-14.5
CC(=O)CC(=S)S(C)(=O)=O + CN -> CN=C(C)CC(=S)S(C)(=O)=O + O,-1.1
CC(=O)CC(=S)S(C)(=O)=O + ClCl -> CC(=O)C(Cl)C(=S)S(C)(=O)=O + Cl,-24.2
CC(=O)CC(=S)S(C)(=O)=O + [H][H] -> CC(O)CC(=S)S(C)(=O)=O,-16.7
CC(=O)CC(=S)S(C)(=O)=O + NO -> CC(CC(=S)S(C)(=O)=O)=NO + O,-9.7
CC(=O)CC(=S)[Si](C)(C)C + ClCl -> C[Si](C)(C)C(=S)CC(=O)CCl + Cl,-24.6
CC(=O)CC(=S)[Si](C)(C)C + C#N -> CC(O)(C#N)CC(=S)[Si](C)(C)C,-11.7
CC(=O)CC(=S)[Si](C)(C)C + CO -> COC(C)(O)CC(=S)[Si](C)(C)C,-10.8
CC(=O)CC(=S)[Si](C)(C)C + [H][H] -> CC(O)CC(=S)[Si](C)(C)C,-14.2
CC(=O)CC(=S)c1ccncc1 + [H][H] -> CC(O)CC(=S)c1ccncc1,-14.7
CC(=O)CC(=S)c1ccncc1 + NO -> CC(CC(=S)c1ccncc1)=NO + O,-11.3
CC(=O)CC(=S)c1ccncc1 + CN -> CN=C(C)CC(=S)c1ccncc1 + O,-1.6
CC(=O)CC(=S)c1ccncc1 + ClCl -> O=C(CCl)CC(=S)c1ccncc1 + Cl,-24.0
CC(=O)CCC(=S)NC(C)=O + C#N -> CC(=O)NC(=S)CCC(C)(O)C#N,-11.6
CC(=O)CCC(=S)NC(C)=O + ClCl -> CC(=O)NC(=S)CC(Cl)C(C)=O + Cl,-27.5
CC(=O)CCC(=S)NC(C)=O + CO -> COC(C)(O)CCC(=S)NC(C)=O,-6.7
CC(=O)CCC(=S)NC(C)=O + O -> CC(=O)CCC(N)=S + CC(=O)O,-5.5